**Conformers, computed (gas phase, atoms numbered as in the SMILES, hydrogens last, machine-learned potential, ±0.1 kcal/mol)**

CN(/C=C\[N+](=O)[O-])CCCl:

conformer: shape | ΔE (kcal/mol)
1: C1-N2-C3-C4 -177°; C3-C4-N5-O6 18°; C1-N2-C8-C9 -112°; N2-C8-C9-Cl10 60° | 0.00
2: C1-N2-C3-C4 -17°; C3-C4-N5-O6 161°; C1-N2-C8-C9 83°; N2-C8-C9-Cl10 -179° | 0.72
3: C1-N2-C3-C4 14°; C3-C4-N5-O6 -163°; C1-N2-C8-C9 -80°; N2-C8-C9-Cl10 -67° | 0.83
4: C1-N2-C3-C4 178°; C3-C4-N5-O6 -12°; C1-N2-C8-C9 -85°; N2-C8-C9-Cl10 172° | 1.31

O=[N+]([O-])[C@@H]1CC[C@H](OC(F)(F)F)CC1:

1: O1-N2-C4-C5 62°; C6-C7-O8-C9 102°; C7-O8-C9-F10 62°; N2 on C4 equatorial; O8 on C7 axial | 0.00
2: O1-N2-C4-C5 61°; C6-C7-O8-C9 171°; C7-O8-C9-F10 -162°; N2 on C4 equatorial; O8 on C7 axial | 0.61
3: O1-N2-C4-C5 64°; C6-C7-O8-C9 106°; C7-O8-C9-F10 -177°; N2 on C4 axial; O8 on C7 equatorial | 1.52
4: O1-N2-C4-C5 -114°; C6-C7-O8-C9 -85°; C7-O8-C9-F10 47°; N2 on C4 axial; O8 on C7 equatorial | 4.52
5: O1-N2-C4-C5 -87°; C6-C7-O8-C9 99°; C7-O8-C9-F10 -56° | 5.09

O=[N+]([O-])[C@@H]1CC[C@@H](OC(F)(F)F)CC1:

1: O1-N2-C4-C5 62°; C6-C7-O8-C9 -105°; C7-O8-C9-F10 -63°; N2 on C4 equatorial; O8 on C7 equatorial | 0.00
2: O1-N2-C4-C5 -116°; C6-C7-O8-C9 -103°; C7-O8-C9-F10 -62°; N2 on C4 axial; O8 on C7 axial | 0.49
3: O1-N2-C4-C5 -119°; C6-C7-O8-C9 -68°; C7-O8-C9-F10 -163°; N2 on C4 equatorial; O8 on C7 equatorial | 0.79
4: O1-N2-C4-C5 -119°; C6-C7-O8-C9 87°; C7-O8-C9-F10 -167°; N2 on C4 equatorial; O8 on C7 equatorial | 2.88
5: O1-N2-C4-C5 68°; C6-C7-O8-C9 -139°; C7-O8-C9-F10 -176° | 4.93

O=C(O)C[C@H](S)Br:

1: O1-C2-O3-H8 -1°; O1-C2-C4-C5 -8°; C2-C4-C5-S6 -69°; C4-C5-S6-H12 69° | 0.00
2: O1-C2-O3-H8 0°; O1-C2-C4-C5 28°; C2-C4-C5-S6 -165°; C4-C5-S6-H12 -56° | 0.17
3: O1-C2-O3-H8 -1°; O1-C2-C4-C5 -17°; C2-C4-C5-S6 65°; C4-C5-S6-H12 -57° | 0.25
4: O1-C2-O3-H8 0°; O1-C2-C4-C5 27°; C2-C4-C5-S6 -168°; C4-C5-S6-H12 177° | 0.30
5: O1-C2-O3-H8 -2°; O1-C2-C4-C5 132°; C2-C4-C5-S6 -59°; C4-C5-S6-H12 -54° | 0.55

N[C@]1(S(=O)(=O)[C@H]2CCCC[C@H]3NCN[C@H]32)CN[C@@H]2OCCCC[C@@H]21:

1: H25-N1-C2-S3 65°; N1-C2-S3-O4 -171°; C2-S3-C6-C7 137°; hydrogen bond N1-H···N14 2.04 Å; hydrogen bond N12-H···O5 2.12 Å | 0.00
2: H25-N1-C2-S3 -61°; N1-C2-S3-O4 54°; C2-S3-C6-C7 111°; hydrogen bond N12-H···O5 2.08 Å | 0.59
3: H25-N1-C2-S3 -63°; N1-C2-S3-O4 -38°; C2-S3-C6-C7 141°; hydrogen bond N1-H···N14 2.22 Å; hydrogen bond N14-H···O4 2.20 Å | 3.11
4: H25-N1-C2-S3 -180°; N1-C2-S3-O4 45°; C2-S3-C6-C7 -73°; hydrogen bond N14-H···N1 2.12 Å | 3.66

N[C@]1(S(=O)(=O)[C@H]2CCCC[C@H]3NCN[C@@H]32)CN[C@H]2OCCCC[C@@H]21:

1: H25-N1-C2-S3 -51°; N1-C2-S3-O4 -170°; C2-S3-C6-C7 132°; hydrogen bond N1-H···N14 2.17 Å | 0.00
2: H25-N1-C2-S3 -55°; N1-C2-S3-O4 -41°; C2-S3-C6-C7 157°; hydrogen bond N1-H···N14 2.04 Å | 1.40
3: H25-N1-C2-S3 -46°; N1-C2-S3-O4 49°; C2-S3-C6-C7 107° | 2.44
4: H25-N1-C2-S3 -54°; N1-C2-S3-O4 -54°; C2-S3-C6-C7 121° | 3.95
5: H25-N1-C2-S3 -51°; N1-C2-S3-O4 -162°; C2-S3-C6-C7 175°; hydrogen bond N1-H···N14 2.20 Å | 5.60